# Reaction enthalpies from bond strengths, calculated (isolated molecules, 298.15 K, bond dissociation enthalpies in kJ/mol, ±2 kJ/mol)

Cc1cccnc1CF + O (water) -> OCF + Cc1cccnc1 (3-methylpyridine); broken C-C in Cc1cccnc1CF 413, O-H in O (water) 496; formed C-O in OCF 432, C-H in Cc1cccnc1 (3-methylpyridine) 446; ΔH 909 - 878 = 31 kJ/mol